# Calculated bonds broken and formed (isolated molecules, 298.15 K, bond dissociation enthalpies in kcal/mol, machine-learned potential, ±0.6 kcal/mol)

CC(=O)Nc1cc2cccc(NC(C)=O)c2[nH]1 + ammonia (N) -> acetamide (CC(N)=O) + CC(=O)Nc1cc2cccc(N)c2[nH]1
Broken: C-N in CC(=O)Nc1cc2cccc(NC(C)=O)c2[nH]1 79.0, N-H in ammonia (N) 107.2
Formed: C-N in acetamide (CC(N)=O) 98.0, N-H in CC(=O)Nc1cc2cccc(N)c2[nH]1 85.6
ΔH = 186.2 - 183.6 = 2.6 kcal/mol

CC(=O)Nc1cccc2cc(C#N)[nH]c12 + hydrogen peroxide (OO) -> CC(=O)NO + N#Cc1cc2cccc(O)c2[nH]1
Broken: N-C in CC(=O)Nc1cccc2cc(C#N)[nH]c12 113.6, O-O in hydrogen peroxide (OO) 50.1
Formed: N-O in CC(=O)NO 70.3, C-O in N#Cc1cc2cccc(O)c2[nH]1 112.5
ΔH = 163.7 - 182.8 = -19.1 kcal/mol

CC(=O)Nc1cccc2cc(C(C)=O)[nH]c12 + hydrogen ([H][H]) -> acetaldehyde (CC=O) + CC(=O)Nc1cccc2cc[nH]c12
Broken: C-C in CC(=O)Nc1cccc2cc(C(C)=O)[nH]c12 106.8, H-H in hydrogen ([H][H]) 104.1
Formed: C-H in acetaldehyde (CC=O) 89.1, C-H in CC(=O)Nc1cccc2cc[nH]c12 118.8
ΔH = 210.9 - 207.9 = 3.0 kcal/mol